**Isomers of C12H17BN2O4S, calculated (gas phase, 298.15 K, ±0.3 kcal/mol)**

isomer	enthalpy above the lowest of these (kcal/mol)
C[C@H]1[C@H](C(=O)Nc2cocn2)C[C@@]2(B(O)O)SCC[C@H]12	8.8
C[C@H]1[C@@H](C(=O)Nc2cocn2)C[C@]2(B(O)O)SCC[C@H]12	2.4
C[C@H]1[C@H](C(=O)Nc2cocn2)C[C@@]2(B(O)O)SCC[C@@H]12	0.4
C[C@H]1[C@H](C(=O)Nc2cocn2)C[C@]2(B(O)O)SCC[C@H]12	0.0